**Reaction enthalpies from bond strengths, computed (gas phase, 298.15 K, bond dissociation enthalpies in kcal/mol, machine-learned potential, ±0.6 kcal/mol)**

N#Cc1ccc(CO[N+](=O)[O-])cc1 + N -> NCO[N+](=O)[O-] + N#Cc1ccccc1; broken C-C in N#Cc1ccc(CO[N+](=O)[O-])cc1 102.1, N-H in N 107.2; formed C-N in NCO[N+](=O)[O-] 93.0, C-H in N#Cc1ccccc1 113.2; ΔH 209.3 - 206.2 = 3.1 kcal/mol

CC(=O)Oc1coc(C(=O)O)n1 + F -> CF + O=COc1coc(C(=O)O)n1; broken C-C in CC(=O)Oc1coc(C(=O)O)n1 97.7, F-H in F 136.3; formed C-F in CF 110.3, C-H in O=COc1coc(C(=O)O)n1 101.4; ΔH 234.0 - 211.7 = 22.3 kcal/mol